Conformers, computed (isolated molecules, atoms numbered as in the SMILES, hydrogens last, ±0.1 kcal/mol):

CN(B(O)O)[C@@]1(C(=O)N[C@H]2CCCS2)CCCSC1:

| conformer | shape | energy above the lowest (kcal/mol) |
| --- | --- | --- |
| 1 | C1-N2-B3-O4 -170°; N2-B3-O4-H23 -176°; N2-B3-O5-H24 -174°; C1-N2-C6-C7 78°; N2-C6-C7-O8 -163°; N2 on C6 axial; C7 on C6 equatorial | 0.00 |
| 2 | C1-N2-B3-O4 176°; N2-B3-O4-H23 178°; N2-B3-O5-H24 -11°; C1-N2-C6-C7 -128°; N2-C6-C7-O8 -155°; N2 on C6 axial; C7 on C6 equatorial | 0.77 |

COc1cccc(CCCC2CC2)c1:

| conformer | shape | energy above the lowest (kcal/mol) |
| --- | --- | --- |
| 1 | C1-O2-C3-C4 1°; C6-C7-C8-C9 72°; C7-C8-C9-C10 62°; C8-C9-C10-C11 -180°; C9-C10-C11-C12 153° | 0.00 |
| 2 | C1-O2-C3-C4 -179°; C6-C7-C8-C9 75°; C7-C8-C9-C10 63°; C8-C9-C10-C11 -179°; C9-C10-C11-C12 154° | 0.09 |

NC(=O)Sc1cncnc1C[C@@H]1N[C@@H](Br)OC[C@@H]1N:

| conformer | shape | energy above the lowest (kcal/mol) |
| --- | --- | --- |
| 1 | H20-N1-C2-O3 13°; N1-C2-S4-C5 172°; C2-S4-C5-C6 92°; N9-C10-C11-C12 -98°; C10-C11-C12-N13 176°; C11 on C12 equatorial; Br15 on C14 axial; N19 on C18 axial | 0.00 |
| 2 | H20-N1-C2-O3 -9°; N1-C2-S4-C5 -175°; C2-S4-C5-C6 114°; N9-C10-C11-C12 55°; C10-C11-C12-N13 -179°; C11 on C12 equatorial; Br15 on C14 axial; N19 on C18 axial | 0.07 |
| 3 | H20-N1-C2-O3 -11°; N1-C2-S4-C5 -164°; C2-S4-C5-C6 -80°; N9-C10-C11-C12 91°; C10-C11-C12-N13 39°; C11 on C12 equatorial; Br15 on C14 axial; N19 on C18 axial; hydrogen bond N19-H···N9 2.21 Å | 2.91 |
| 4 | H20-N1-C2-O3 -9°; N1-C2-S4-C5 -180°; C2-S4-C5-C6 -108°; N9-C10-C11-C12 -97°; C10-C11-C12-N13 179°; C11 on C12 equatorial; Br15 on C14 axial; N19 on C18 axial | 3.13 |
| 5 | H20-N1-C2-O3 10°; N1-C2-S4-C5 172°; C2-S4-C5-C6 -109°; N9-C10-C11-C12 -75°; C10-C11-C12-N13 -64°; C11 on C12 equatorial; Br15 on C14 axial; N19 on C18 axial | 3.78 |